## Conformers, calculated (gas phase, atoms numbered as in the SMILES, hydrogens last, ±0.4 kJ/mol)

### OCC[C@@H](Sc1cscn1)[C@@H]1CCCN[C@@H]2CC[C@H]12

conformer,shape,ΔE (kJ/mol)
1,H20-O1-C2-C3 -84°; O1-C2-C3-C4 58°; C2-C3-C4-S5 69°; C3-C4-S5-C6 -112°; C4-S5-C6-C7 -146°; hydrogen bond O1-H···N10 2.00 Å,0.0
2,H20-O1-C2-C3 175°; O1-C2-C3-C4 -179°; C2-C3-C4-S5 76°; C3-C4-S5-C6 -137°; C4-S5-C6-C7 -150°,16.0
3,H20-O1-C2-C3 -85°; O1-C2-C3-C4 51°; C2-C3-C4-S5 43°; C3-C4-S5-C6 65°; C4-S5-C6-C7 128°,16.9
4,H20-O1-C2-C3 -60°; O1-C2-C3-C4 -169°; C2-C3-C4-S5 -179°; C3-C4-S5-C6 -65°; C4-S5-C6-C7 140°,18.9
5,H20-O1-C2-C3 -65°; O1-C2-C3-C4 -55°; C2-C3-C4-S5 173°; C3-C4-S5-C6 71°; C4-S5-C6-C7 127°,19.6

### OCC[C@@H](Sc1cscn1)[C@@H]1CCCN[C@H]2CC[C@H]12

conformer,shape,ΔE (kJ/mol)
1,H20-O1-C2-C3 173°; O1-C2-C3-C4 66°; C2-C3-C4-S5 70°; C3-C4-S5-C6 -103°; C4-S5-C6-C7 14°,0.0
2,H20-O1-C2-C3 51°; O1-C2-C3-C4 -78°; C2-C3-C4-S5 77°; C3-C4-S5-C6 -152°; C4-S5-C6-C7 -145°,4.5
3,H20-O1-C2-C3 60°; O1-C2-C3-C4 -76°; C2-C3-C4-S5 64°; C3-C4-S5-C6 57°; C4-S5-C6-C7 -75°,4.6
4,H20-O1-C2-C3 -62°; O1-C2-C3-C4 177°; C2-C3-C4-S5 66°; C3-C4-S5-C6 -87°; C4-S5-C6-C7 145°,4.7
5,H20-O1-C2-C3 53°; O1-C2-C3-C4 -123°; C2-C3-C4-S5 59°; C3-C4-S5-C6 56°; C4-S5-C6-C7 101°; hydrogen bond O1-H···N10 2.04 Å,9.4